Isomers, computed (isolated molecules, 298.15 K)

C9H14 (±0.008 eV):

isomer,enthalpy above the lowest of these (eV)
C(=C\C1CC1)/C1CCC1,0.002
C(=C/C1CC1)/C1CCC1,0.000

C7H14O3S (±0.02 eV):

isomer,enthalpy above the lowest of these (eV)
CS(=O)(=O)[C@@H]1C[C@H](CCO)C1,0.973
CSCOCOCCC(C)=O,0.805
CS(=O)(=O)[C@H]1CCCCOC1,0.669
CS(=O)(=O)[C@H]1CCCOCC1,0.609
COCCC(=O)SCCCO,0.405
CCC[C@H](OC(C)=O)[S@](C)=O,0.308
COCC(=O)O[C@H](C)CSC,0.303
CC(=O)C(C)(C)CS(C)(=O)=O,0.000